Conformers of C=C(C)CC(=O)C(C)=O (computed, gas phase, atoms numbered as in the SMILES, hydrogens last, machine-learned potential, ±0.1 kcal/mol)

conformer  shape                                                 ΔE (kcal/mol)
1          C1-C2-C4-C5 100°; C2-C4-C5-O6 91°; C4-C5-C7-C8 167°   0.00
2          C1-C2-C4-C5 111°; C2-C4-C5-O6 -1°; C4-C5-C7-C8 177°   0.46
3          C1-C2-C4-C5 -50°; C2-C4-C5-O6 109°; C4-C5-C7-C8 170°  0.50
4          C1-C2-C4-C5 -104°; C2-C4-C5-O6 88°; C4-C5-C7-C8 175°  1.32